## Calculated conformers (gas phase, atoms numbered as in the SMILES, hydrogens last, ±0.004 eV)

### N/C=C\OCc1ccc(Cl)cc1

| conformer | shape | ΔE (eV) |
| --- | --- | --- |
| 1 | H13-N1-C2-C3 152°; C2-C3-O4-C5 145°; C3-O4-C5-C6 -69°; O4-C5-C6-C7 162° | 0.000 |
| 2 | H13-N1-C2-C3 -19°; C2-C3-O4-C5 170°; C3-O4-C5-C6 68°; O4-C5-C6-C7 37° | 0.023 |
| 3 | H13-N1-C2-C3 -146°; C2-C3-O4-C5 -143°; C3-O4-C5-C6 -173°; O4-C5-C6-C7 48° | 0.045 |
| 4 | H13-N1-C2-C3 -17°; C2-C3-O4-C5 -147°; C3-O4-C5-C6 -175°; O4-C5-C6-C7 46° | 0.045 |
| 5 | H13-N1-C2-C3 147°; C2-C3-O4-C5 155°; C3-O4-C5-C6 -176°; O4-C5-C6-C7 -118° | 0.052 |

### C=C[C@@H](OC=N)C1CC1

| conformer | shape | ΔE (eV) |
| --- | --- | --- |
| 1 | C1-C2-C3-O4 1°; C2-C3-O4-C5 -142°; C3-O4-C5-N6 -1°; C2-C3-C7-C8 154° | 0.000 |
| 2 | C1-C2-C3-O4 -132°; C2-C3-O4-C5 -139°; C3-O4-C5-N6 0°; C2-C3-C7-C8 157° | 0.012 |
| 3 | C1-C2-C3-O4 124°; C2-C3-O4-C5 -132°; C3-O4-C5-N6 -2°; C2-C3-C7-C8 -82° | 0.054 |
| 4 | C1-C2-C3-O4 108°; C2-C3-O4-C5 65°; C3-O4-C5-N6 -1°; C2-C3-C7-C8 92° | 0.078 |
| 5 | C1-C2-C3-O4 9°; C2-C3-O4-C5 74°; C3-O4-C5-N6 -1°; C2-C3-C7-C8 162° | 0.149 |

### C=CO[C@@H](C#CC)/C=C\P(C)C

| conformer | shape | ΔE (eV) |
| --- | --- | --- |
| 1 | C1-C2-O3-C4 -3°; C2-O3-C4-C5 73°; O3-C4-C8-C9 143°; C8-C9-P10-C11 102° | 0.000 |
| 2 | C1-C2-O3-C4 -1°; C2-O3-C4-C5 162°; O3-C4-C8-C9 140°; C8-C9-P10-C11 85° | 0.011 |
| 3 | C1-C2-O3-C4 -2°; C2-O3-C4-C5 74°; O3-C4-C8-C9 102°; C8-C9-P10-C11 172° | 0.029 |
| 4 | C1-C2-O3-C4 -179°; C2-O3-C4-C5 67°; O3-C4-C8-C9 142°; C8-C9-P10-C11 -156° | 0.063 |
| 5 | C1-C2-O3-C4 163°; C2-O3-C4-C5 163°; O3-C4-C8-C9 114°; C8-C9-P10-C11 128° | 0.065 |